Calculated bond dissociation enthalpies (gas phase, 298.15 K, ±0.5 kcal/mol)

C#CC=CC(=O)Cc1ccc(OC)cc1:

| bond | radicals formed | bond dissociation enthalpy (kcal/mol) |
| --- | --- | --- |
| C-C | [C]#C + [CH]=CC(=O)Cc1ccc(OC)cc1 | 138.2 |
| C-C | [CH]=CC#C + COc1ccc(C[C]=O)cc1 | 98.5 |
| C-C | C#CC=C[C]=O + [CH2]c1ccc(OC)cc1 | 71.6 |
| C-C | C#CC=CC([CH2])=O + COc1cc[c]cc1 | 98.7 |
| C-O | C#CC=CC(=O)Cc1cc[c]cc1 + methoxy radical, C[O] | 102.0 |
| C-O | C#CC=CC(=O)Cc1ccc([O])cc1 + methyl radical, [CH3] | 64.8 |
| C-H | [C]#CC=CC(=O)Cc1ccc(OC)cc1 + hydrogen atom, [H] | 131.7 |
| C-H | C#C[C]=CC(=O)Cc1ccc(OC)cc1 + hydrogen atom, [H] | 100.1 |
| C-H | C#CC=[C]C(=O)Cc1ccc(OC)cc1 + hydrogen atom, [H] | 111.7 |
| C-H | C#CC=CC(=O)[CH]c1ccc(OC)cc1 + hydrogen atom, [H] | 82.9 |
| C-H | C#CC=CC(=O)Cc1[c]cc(OC)cc1 + hydrogen atom, [H] | 112.4 |
| C-H | C#CC=CC(=O)Cc1c[c]c(OC)cc1 + hydrogen atom, [H] | 112.6 |
| C-H | C#CC=CC(=O)Cc1ccc(O[CH2])cc1 + hydrogen atom, [H] | 97.7 |

C#CC=CC(C)=O:

| bond | radicals formed | bond dissociation enthalpy (kcal/mol) |
| --- | --- | --- |
| C-C | [C]#C + [CH]=CC(C)=O | 137.3 |
| C-C | [CH]=CC#C + acetyl radical, C[C]=O | 97.5 |
| C-C | C#CC=C[C]=O + methyl radical, [CH3] | 84.5 |
| C-H | [C]#CC=CC(C)=O + hydrogen atom, [H] | 132.0 |
| C-H | C#C[C]=CC(C)=O + hydrogen atom, [H] | 100.0 |
| C-H | C#CC=[C]C(C)=O + hydrogen atom, [H] | 112.3 |
| C-H | C#CC=CC([CH2])=O + hydrogen atom, [H] | 96.9 |

C#CCC(=O)C=C:

| bond | radicals formed | bond dissociation enthalpy (kcal/mol) |
| --- | --- | --- |
| C-C | [C]#C + [CH2]C(=O)C=C | 117.8 |
| C-C | C#C[CH2] + C=C[C]=O | 70.8 |
| C-C | C#CC[C]=O + vinyl radical, [CH]=C | 96.0 |
| C-H | [C]#CCC(=O)C=C + hydrogen atom, [H] | 133.6 |
| C-H | C#C[CH]C(=O)C=C + hydrogen atom, [H] | 83.5 |
| C-H | C#CCC(=O)[C]=C + hydrogen atom, [H] | 107.8 |
| C-H | [CH]=CC(=O)CC#C + hydrogen atom, [H] | 110.9 |

C#CCC(=O)C=CC(=O)O:

| bond | radicals formed | bond dissociation enthalpy (kcal/mol) |
| --- | --- | --- |
| C-C | [C]#C + [CH2]C(=O)C=CC(=O)O | 116.7 |
| C-C | C#C[CH2] + O=[C]C=CC(=O)O | 60.9 |
| C-C | C#CC[C]=O + [CH]=CC(=O)O | 96.3 |
| C-C | [CH]=CC(=O)CC#C + O=[C]O | 102.9 |
| C-O | C#CCC(=O)C=C[C]=O + hydroxyl radical, [OH] | 109.4 |
| C-H | [C]#CCC(=O)C=CC(=O)O + hydrogen atom, [H] | 133.9 |
| C-H | C#C[CH]C(=O)C=CC(=O)O + hydrogen atom, [H] | 84.5 |
| C-H | C#CCC(=O)[C]=CC(=O)O + hydrogen atom, [H] | 109.0 |
| C-H | C#CCC(=O)C=[C]C(=O)O + hydrogen atom, [H] | 112.7 |
| O-H | C#CCC(=O)C=CC([O])=O + hydrogen atom, [H] | 110.3 |